Geometry (computed, gas phase, Å, at the energy minimum)

**C(Cc1nn[nH]n1)C[C@H]1NCN[C@H]2CCC[C@@H]12, C11H20N6**

Rotational constants (GHz): 0.992, 0.210, 0.188

37
C(Cc1nn[nH]n1)C[C@H]1NCN[C@H]2CCC[C@@H]12 C11H20N6
C 0.902 -0.118 2.327
C 1.761 0.915 3.061
C 3.085 1.119 2.415
N 3.360 2.114 1.533
N 4.603 1.950 1.161
N 5.028 0.887 1.810
N 4.133 0.325 2.607
C 0.528 0.320 0.919
C -0.351 -0.686 0.192
N -1.628 -0.845 0.890
C -2.496 -1.751 0.170
N -2.758 -1.275 -1.184
C -1.538 -1.252 -1.987
C -1.795 -0.529 -3.299
C -1.850 0.959 -2.909
C -1.041 1.078 -1.596
C -0.524 -0.339 -1.290
H 1.444 -1.066 2.285
H -0.005 -0.299 2.902
H 1.248 1.876 3.085
H 1.927 0.596 4.089
H 5.967 0.543 1.715
H 1.430 0.488 0.325
H 0.012 1.284 0.961
H 0.138 -1.667 0.242
H -2.089 0.058 0.940
H -3.445 -1.838 0.697
H -2.005 -2.735 0.175
H -3.456 -1.853 -1.634
H -1.125 -2.261 -2.133
H -0.960 -0.719 -3.976
H -2.705 -0.872 -3.793
H -2.880 1.265 -2.743
H -1.445 1.591 -3.697
H -0.219 1.787 -1.678
H -1.689 1.429 -0.793
H 0.441 -0.479 -1.787

**C(Cc1nn[nH]n1)C[C@H]1NCN[C@@H]2CCC[C@@H]12, C11H20N6**

Rotational constants (GHz): 0.897, 0.229, 0.196

37
C(Cc1nn[nH]n1)C[C@H]1NCN[C@@H]2CCC[C@@H]12 C11H20N6
C -0.735 -0.074 2.317
C 0.276 -0.004 3.463
C 1.166 -1.195 3.502
N 0.732 -2.444 3.808
N 1.772 -3.232 3.719
N 2.775 -2.455 3.368
N 2.463 -1.177 3.216
C -0.064 -0.063 0.951
C -1.054 -0.187 -0.199
N -2.043 0.906 -0.107
C -2.657 1.209 -1.397
N -1.714 1.863 -2.293
C -0.358 1.339 -2.101
C 0.474 1.233 -3.378
C 1.468 0.075 -3.116
C 1.040 -0.555 -1.771
C -0.403 -0.096 -1.590
H -1.406 0.781 2.402
H -1.337 -0.980 2.430
H 0.899 0.883 3.360
H -0.249 0.064 4.416
H 3.705 -2.810 3.232
H 0.503 0.865 0.837
H 0.649 -0.889 0.893
H -1.546 -1.167 -0.115
H -2.759 0.672 0.567
H -3.036 0.305 -1.891
H -3.504 1.872 -1.233
H -1.715 2.853 -2.090
H 0.188 1.934 -1.357
H 0.973 2.168 -3.630
H -0.202 0.990 -4.197
H 2.498 0.423 -3.071
H 1.416 -0.657 -3.920
H 1.149 -1.639 -1.760
H 1.658 -0.156 -0.966
H -1.023 -0.656 -2.300

**C(Cc1nnno1)C[C@]12CSCC[C@H]1CN2, C10H16N4OS**

Rotational constants (GHz): 1.058, 0.203, 0.185

32
C(Cc1nnno1)C[C@]12CSCC[C@H]1CN2 C10H16N4OS
C 0.452 -0.445 1.484
C -0.030 -1.395 2.581
C 0.756 -1.249 3.829
N 1.531 -2.127 4.389
N 2.028 -1.475 5.498
N 1.595 -0.311 5.597
O 0.724 -0.098 4.488
C -0.388 -0.592 0.224
C 0.179 0.165 -0.963
C 0.237 1.673 -0.756
S -1.413 2.412 -0.604
C -2.286 1.488 -1.913
C -1.325 0.933 -2.956
C -0.455 -0.153 -2.345
C 0.984 -0.349 -2.856
N 1.461 -0.409 -1.452
H 1.496 -0.667 1.251
H 0.404 0.579 1.858
H 0.058 -2.431 2.260
H -1.079 -1.196 2.807
H -1.410 -0.257 0.419
H -0.427 -1.647 -0.059
H 0.767 1.936 0.159
H 0.769 2.133 -1.590
H -2.989 2.191 -2.355
H -2.856 0.676 -1.459
H -1.893 0.534 -3.797
H -0.708 1.746 -3.346
H -1.001 -1.096 -2.298
H 1.339 0.523 -3.412
H 1.198 -1.248 -3.429
H 2.280 0.156 -1.259

**C(Cc1nnno1)C[C@]12CSCC[C@@H]1CN2, C10H16N4OS**

Rotational constants (GHz): 0.908, 0.265, 0.249

32
C(Cc1nnno1)C[C@]12CSCC[C@@H]1CN2 C10H16N4OS
C -0.612 1.453 -1.156
C -1.901 2.200 -0.806
C -1.889 2.694 0.593
N -2.751 2.449 1.531
N -2.258 3.129 2.626
N -1.194 3.726 2.372
O -0.890 3.467 1.000
C -0.410 0.223 -0.277
C 0.951 -0.444 -0.493
C 1.082 -1.062 -1.872
S -0.117 -2.438 -1.978
C 0.167 -3.362 -0.425
C 0.261 -2.520 0.857
C 1.318 -1.487 0.571
C 1.896 -0.315 1.378
N 2.060 0.385 0.065
H 0.231 2.141 -1.064
H -0.670 1.162 -2.205
H -2.768 1.552 -0.910
H -2.035 3.054 -1.470
H -1.213 -0.485 -0.479
H -0.496 0.506 0.775
H 0.826 -0.401 -2.700
H 2.099 -1.424 -2.017
H -0.669 -4.059 -0.390
H 1.084 -3.943 -0.535
H -0.700 -2.065 1.098
H 0.534 -3.178 1.684
H 2.194 -2.013 0.178
H 2.827 -0.489 1.911
H 1.176 0.164 2.045
H 1.865 1.379 0.095

**C1CC(C[C@]23CCC[C@H]2[C@H]2SCC[C@@H]2NC3)C1, C15H25NS**

Rotational constants (GHz): 0.718, 0.276, 0.236

42
C1CC(C[C@]23CCC[C@H]2[C@H]2SCC[C@@H]2NC3)C1 C15H25NS
C -3.206 -3.010 1.051
C -3.413 -1.512 1.360
C -1.878 -1.328 1.331
C -1.359 -0.035 0.731
C 0.150 0.198 0.821
C 0.653 0.259 2.269
C 1.966 1.057 2.224
C 1.896 1.924 0.946
C 0.539 1.607 0.298
C 0.492 1.631 -1.222
S 1.128 3.133 -2.026
C 1.647 2.215 -3.531
C 1.215 0.758 -3.340
C 1.294 0.503 -1.848
N 0.730 -0.755 -1.392
C 0.938 -0.873 0.054
C -1.797 -2.656 0.531
H -3.152 -3.598 1.966
H -3.898 -3.489 0.362
H -3.872 -0.996 0.515
H -3.941 -1.241 2.272
H -1.477 -1.478 2.336
H -1.675 0.006 -0.315
H -1.850 0.799 1.245
H -0.091 0.789 2.870
H 0.781 -0.730 2.711
H 2.091 1.663 3.119
H 2.822 0.384 2.180
H 1.980 2.987 1.163
H 2.715 1.686 0.269
H -0.205 2.310 0.685
H -0.545 1.493 -1.535
H 1.191 2.667 -4.408
H 2.729 2.295 -3.620
H 0.185 0.613 -3.668
H 1.855 0.086 -3.914
H 2.346 0.610 -1.536
H 1.183 -1.530 -1.861
H 0.618 -1.862 0.377
H 2.004 -0.775 0.309
H -0.989 -3.349 0.761
H -1.798 -2.453 -0.540

**C1CC(C[C@]23CCC[C@H]2[C@@H]2SCC[C@H]2NC3)C1, C15H25NS**

Rotational constants (GHz): 0.670, 0.280, 0.270

42
C1CC(C[C@]23CCC[C@H]2[C@@H]2SCC[C@H]2NC3)C1 C15H25NS
C -1.511 0.000 4.072
C -0.569 -0.556 2.984
C -1.466 0.128 1.920
C -1.764 -0.563 0.600
C -0.800 -0.299 -0.571
C -1.006 -1.391 -1.637
C -0.071 -2.557 -1.241
C 0.793 -2.037 -0.070
C 0.673 -0.515 -0.147
C 1.590 0.069 -1.209
S 3.353 0.113 -0.757
C 3.653 1.671 -1.681
C 2.353 2.013 -2.412
C 1.237 1.512 -1.518
N -0.085 1.517 -2.113
C -1.075 1.104 -1.118
C -2.591 0.151 2.980
H -1.171 0.972 4.428
H -1.735 -0.633 4.927
H 0.485 -0.288 3.029
H -0.657 -1.641 2.913
H -1.111 1.148 1.758
H -1.826 -1.640 0.784
H -2.764 -0.263 0.267
H -0.743 -0.997 -2.618
H -2.054 -1.694 -1.678
H 0.556 -2.844 -2.084
H -0.629 -3.446 -0.950
H 1.830 -2.369 -0.134
H 0.400 -2.391 0.883
H 0.898 -0.026 0.803
H 1.486 -0.495 -2.138
H 3.917 2.446 -0.965
H 4.485 1.530 -2.365
H 2.286 3.084 -2.608
H 2.297 1.486 -3.365
H 1.264 2.075 -0.567
H -0.315 2.442 -2.453
H -2.061 1.109 -1.588
H -1.108 1.811 -0.276
H -3.247 1.019 3.010
H -3.198 -0.753 2.906